Computed electron affinities of radicals (isolated molecules, 298.15 K, ±0.5 kcal/mol)

| radical | anion | electron affinity (kcal/mol) |
| --- | --- | --- |
| CCCC([NH])CS(C)(=O)=O | CCCC([NH-])CS(C)(=O)=O | 38.8 |
| CC#C[O] | CC#C[O-] | 46.2 |
| [CH2]S(=O)CC(=O)c1ccc(C)cc1 | [CH2-]S(=O)CC(=O)c1ccc(C)cc1 | 48.7 |
| CCCC(N)[CH]S(C)(=O)=O | CCCC(N)[CH-]S(C)(=O)=O | 51.7 |
| [CH2]S(=O)(=O)CC(N)CCC | [CH2-]S(=O)(=O)CC(N)CCC | 54.5 |
| CP(C)C([O])C=CC(=O)S | CP(C)C([O-])C=CC(=O)S | 60.8 |
| Cc1ccc(C(=O)[CH]S(C)=O)cc1 | Cc1ccc(C(=O)[CH-]S(C)=O)cc1 | 64.0 |
| CP(C)C(O)C=CC(=O)[S] | CP(C)C(O)C=CC(=O)[S-] | 78.7 |